## Bond strengths, calculated (gas phase, 298.15 K, ±0.02 eV)

### NCC1CCCCC1Cl

bond	radicals formed	bond dissociation enthalpy (eV)
C-H	NCC1CC[CH]CC1Cl + [H] (hydrogen atom)	4.328
C-H	NCC1[CH]CCCC1Cl + [H] (hydrogen atom)	4.313
N-H	[NH]CC1CCCCC1Cl + [H] (hydrogen atom)	4.302
C-H	NCC1C[CH]CCC1Cl + [H] (hydrogen atom)	4.294
C-H	NCC1CCC[CH]C1Cl + [H] (hydrogen atom)	4.250
C-H	NCC1CCCC[C]1Cl + [H] (hydrogen atom)	4.207
C-H	NC[C]1CCCCC1Cl + [H] (hydrogen atom)	4.167
C-H	N[CH]C1CCCCC1Cl + [H] (hydrogen atom)	4.044
C-Cl	NCC1[CH]CCCC1 + [Cl] (chlorine atom)	3.763
C-N	[NH2] (amino radical) + [CH2]C1CCCCC1Cl	3.739
C-C	[CH2]N + ClC1[CH]CCCC1	3.518

### NCC1CCCCC1O

bond	radicals formed	bond dissociation enthalpy (eV)
O-H	NCC1CCCCC1[O] + [H] (hydrogen atom)	4.693
N-H	[NH]CC1CCCCC1O + [H] (hydrogen atom)	4.360
C-H	NCC1CCC[CH]C1O + [H] (hydrogen atom)	4.334
C-H	NC[C]1CCCCC1O + [H] (hydrogen atom)	4.305
C-O	NCC1[CH]CCCC1 + [OH] (hydroxyl radical)	4.304
C-H	NCC1C[CH]CCC1O + [H] (hydrogen atom)	4.302
C-H	NCC1CC[CH]CC1O + [H] (hydrogen atom)	4.296
C-H	NCC1[CH]CCCC1O + [H] (hydrogen atom)	4.286
C-H	N[CH]C1CCCCC1O + [H] (hydrogen atom)	4.076
C-H	NCC1CCCC[C]1O + [H] (hydrogen atom)	4.000
C-N	[NH2] (amino radical) + [CH2]C1CCCCC1O	3.854
C-C	[CH2]N + OC1[CH]CCCC1	3.701

### NCC1CCCCC1S

bond	radicals formed	bond dissociation enthalpy (eV)
C-H	NCC1C[CH]CCC1S + [H] (hydrogen atom)	4.291
C-H	NCC1CC[CH]CC1S + [H] (hydrogen atom)	4.288
N-H	[NH]CC1CCCCC1S + [H] (hydrogen atom)	4.286
C-H	NCC1[CH]CCCC1S + [H] (hydrogen atom)	4.282
C-H	NCC1CCC[CH]C1S + [H] (hydrogen atom)	4.279
C-H	NC[C]1CCCCC1S + [H] (hydrogen atom)	4.177
C-H	NCC1CCCC[C]1S + [H] (hydrogen atom)	4.077
C-H	N[CH]C1CCCCC1S + [H] (hydrogen atom)	3.995
S-H	NCC1CCCCC1[S] + [H] (hydrogen atom)	3.775
C-N	[NH2] (amino radical) + [CH2]C1CCCCC1S	3.716
C-C	[CH2]N + SC1[CH]CCCC1	3.513
C-S	NCC1[CH]CCCC1 + [SH] (sulfanyl radical)	3.248

### O=C(O)C1CCCCC1Br

bond	radicals formed	bond dissociation enthalpy (eV)
O-H	[O]C(=O)C1CCCCC1Br + [H] (hydrogen atom)	4.778
C-O	O=[C]C1CCCCC1Br + [OH] (hydroxyl radical)	4.746
C-H	O=C(O)C1[CH]CCCC1Br + [H] (hydrogen atom)	4.349
C-H	O=C(O)C1CC[CH]CC1Br + [H] (hydrogen atom)	4.313
C-H	O=C(O)C1C[CH]CCC1Br + [H] (hydrogen atom)	4.308
C-H	O=C(O)C1CCCC[C]1Br + [H] (hydrogen atom)	4.266
C-H	O=C(O)C1CCC[CH]C1Br + [H] (hydrogen atom)	4.184
C-H	O=C(O)[C]1CCCCC1Br + [H] (hydrogen atom)	3.899
C-C	O=[C]O + BrC1[CH]CCCC1	3.818
C-Br	O=C(O)C1[CH]CCCC1 + [Br] (bromine atom)	3.120

### O=C(O)C1CCCCC1C(=O)O

bond	radicals formed	bond dissociation enthalpy (eV)
O-H	[O]C(=O)C1CCCCC1C(=O)O + [H] (hydrogen atom)	4.781
C-O	O=[C]C1CCCCC1C(=O)O + [OH] (hydroxyl radical)	4.770
C-H	O=C(O)C1[CH]CCCC1C(=O)O + [H] (hydrogen atom)	4.330
C-H	O=C(O)C1C[CH]CCC1C(=O)O + [H] (hydrogen atom)	4.313
C-H	O=C(O)[C]1CCCCC1C(=O)O + [H] (hydrogen atom)	4.055
C-C	O=[C]O + O=C(O)C1[CH]CCCC1	4.043

### O=C(O)C1CCCCC1CO

bond	radicals formed	bond dissociation enthalpy (eV)
C-O	O=[C]C1CCCCC1CO + [OH] (hydroxyl radical)	4.760
O-H	[O]C(=O)C1CCCCC1CO + [H] (hydrogen atom)	4.758
O-H	[O]CC1CCCCC1C(=O)O + [H] (hydrogen atom)	4.552
C-H	O=C(O)C1[CH]CCCC1CO + [H] (hydrogen atom)	4.331
C-H	O=C(O)C1CCC[CH]C1CO + [H] (hydrogen atom)	4.330
C-H	O=C(O)C1C[CH]CCC1CO + [H] (hydrogen atom)	4.306
C-H	O=C(O)C1CC[CH]CC1CO + [H] (hydrogen atom)	4.293
C-H	O=C(O)C1CCCC[C]1CO + [H] (hydrogen atom)	4.227
C-H	O=C(O)C1CCCCC1[CH]O + [H] (hydrogen atom)	4.164
C-O	[CH2]C1CCCCC1C(=O)O + [OH] (hydroxyl radical)	4.126
C-C	O=[C]O + OCC1[CH]CCCC1	4.031
C-H	O=C(O)[C]1CCCCC1CO + [H] (hydrogen atom)	3.963
C-C	O=C(O)C1[CH]CCCC1 + [CH2]O	3.789